Computed reaction enthalpies from bond strengths (gas phase, 298.15 K, bond dissociation enthalpies in kcal/mol, ±0.5 kcal/mol)

C=CCC(=O)N=CC(N)=O + chlorine, ClCl → NC(=O)C=NC(=O)CCl + vinyl chloride, C=CCl: ΔH -17.2 kcal/mol
  broken: C-C in C=CCC(=O)N=CC(N)=O 95.0, Cl-Cl in chlorine, ClCl 57.8
  formed: C-Cl in NC(=O)C=NC(=O)CCl 75.4, C-Cl in vinyl chloride, C=CCl 94.6

C#CCC(O)(O)C1CO1 + water, O → hydroxymethylacetylene, C#CCO + OC(O)C1CO1: ΔH 20.2 kcal/mol
  broken: C-C in C#CCC(O)(O)C1CO1 77.2, O-H in water, O 118.6
  formed: C-O in hydroxymethylacetylene, C#CCO 80.6, C-H in OC(O)C1CO1 95.0

COC(=O)COC(=O)CCO + chloromethane, CCl → ethanol, CCO + COC(=O)COC(=O)CCl: ΔH 6.4 kcal/mol
  broken: C-C in COC(=O)COC(=O)CCO 86.2, C-Cl in chloromethane, CCl 83.6
  formed: C-C in ethanol, CCO 87.0, C-Cl in COC(=O)COC(=O)CCl 76.4